Conformers of C=CCC(=O)[C@H]1C[C@@H](F)CC[C@H](Sc2cccc(F)c2)C1, calculated (gas phase, atoms numbered as in the SMILES, hydrogens last, ±0.4 kJ/mol)

conformer: shape | ΔE (kJ/mol)
- 1: C1-C2-C3-C4 -128°; C2-C3-C4-O5 -48°; C3-C4-C6-C7 163°; C11-C12-S13-C14 168°; C12-S13-C14-C15 -34° | 0.0
- 2: C1-C2-C3-C4 -14°; C2-C3-C4-O5 102°; C3-C4-C6-C7 152°; C11-C12-S13-C14 -178°; C12-S13-C14-C15 -42° | 1.3
- 3: C1-C2-C3-C4 126°; C2-C3-C4-O5 61°; C3-C4-C6-C7 67°; C11-C12-S13-C14 -78°; C12-S13-C14-C15 -92° | 2.1
- 4: C1-C2-C3-C4 127°; C2-C3-C4-O5 56°; C3-C4-C6-C7 72°; C11-C12-S13-C14 174°; C12-S13-C14-C15 -48° | 5.0
- 5: C1-C2-C3-C4 -129°; C2-C3-C4-O5 17°; C3-C4-C6-C7 179°; C11-C12-S13-C14 178°; C12-S13-C14-C15 -35° | 6.9